Geometry and vibrations, computed (isolated molecules, Å, at the energy minimum):

**CCO[C@@]1(NC(C)=O)CCC[C@H](/C=N\O)NCC1, C12H23N3O3**

41
CCO[C@@]1(NC(C)=O)CCC[C@H](/C=N\O)NCC1
C -0.57 2.02 -0.66
H 1.31 1.65 -1.70
C -1.19 -3.49 2.00
N -1.87 1.41 -4.34
C 1.33 1.15 4.12
H 2.28 0.18 2.46
O 0.35 0.77 2.01
H 1.99 -0.89 -1.87
H 1.61 2.16 3.82
H 0.35 1.20 4.59
H -2.21 -3.21 1.76
N -0.67 -1.24 1.29
H -0.32 -1.48 -2.67
H -2.35 0.19 -2.85
H 0.01 2.69 -0.02
H 2.05 0.79 4.85
H -0.95 -4.44 1.54
H -1.66 -1.14 1.42
H -1.16 2.52 -5.65
N -0.14 -0.72 -2.02
H 1.72 0.68 -0.11
O -0.76 2.06 -4.91
H 0.18 2.61 -2.59
O 1.02 -2.77 1.50
H 1.96 -0.88 0.63
C -0.16 -2.47 1.57
C -0.15 0.53 -2.78
H 1.02 -2.11 -1.04
H -1.11 -3.62 3.08
H -1.69 1.21 0.96
C -1.05 0.83 0.16
C -1.53 0.71 -3.33
C 1.08 -1.04 -1.28
C 1.30 0.24 2.92
H 1.01 -0.78 3.21
H -1.46 2.57 -0.96
C 0.01 -0.02 0.87
C 0.26 1.74 -1.93
H -1.64 0.17 -0.47
H 0.55 0.50 -3.62
C 1.26 -0.29 0.04

Harmonic vibrations (cm^-1): 23, 28, 33, 49, 61, 77, 93, 110, 128, 163, 173, 192, 219, 250, 262, 277, 304, 306, 345, 351, 386, 393, 416, 435, 467, 494, 504, 546, 552, 615, 626, 650, 662, 690, 756, 796, 810, 822, 838, 871, 881, 894, 906, 914, 946, 976, 986, 1013, 1017, 1047, 1058, 1067, 1079, 1108, 1130, 1140, 1161, 1178, 1184, 1193, 1213, 1230, 1263, 1283, 1299, 1308, 1313, 1318, 1331, 1336, 1354, 1384, 1387, 1400, 1403, 1404, 1409, 1415, 1429, 1436, 1477, 1478, 1488, 1492, 1493, 1497, 1504, 1507, 1509, 1527, 1529, 1554, 1708, 1747, 2954, 2978, 3030, 3031, 3041, 3047, 3054, 3070, 3074, 3075, 3087, 3099, 3117, 3127, 3132, 3133, 3138, 3152, 3156, 3172, 3530, 3626, 3846
Zero-point energy: 225.5 kcal/mol
Entropy at 298.15 K (vibrations below 60 cm^-1 counted as 60): 600.6 J/(mol K)
Rotational constants (GHz): 0.709, 0.239, 0.205

**CS(=O)(=O)[C@H]1C=C[C@@H](Oc2ccccc2)C=C1, C13H14O3S**

31
CS(=O)(=O)[C@H]1C=C[C@@H](Oc2ccccc2)C=C1
H -1.59 -3.03 -0.23
H 0.44 3.05 0.34
C -2.37 0.56 0.29
C 3.25 0.47 -0.24
H 1.17 -1.12 -2.41
O 0.31 -2.47 -0.34
H 1.58 -1.66 1.81
C -1.06 -2.07 -0.16
H -1.37 -1.55 -2.27
C 2.87 -0.17 0.93
S -1.71 2.23 0.43
C -1.52 -1.18 -1.27
C -2.11 0.00 -1.07
O -2.21 2.98 -0.69
H 0.25 1.62 -0.72
H -3.44 0.77 0.41
H 4.03 1.22 -0.22
C -1.88 -0.30 1.40
O -1.99 2.68 1.77
C 1.25 -1.46 -0.30
C -1.29 -1.48 1.20
H -0.97 -2.08 2.04
H 0.40 1.40 1.05
H -2.04 0.07 2.41
H 3.35 0.07 1.86
C 1.64 -0.83 -1.48
C 2.63 0.14 -1.44
C 0.03 2.04 0.26
H -2.44 0.60 -1.91
H 2.94 0.62 -2.36
C 1.87 -1.14 0.91

Harmonic vibrations (cm^-1): 31, 57, 66, 87, 92, 154, 168, 185, 243, 250, 267, 306, 324, 371, 423, 425, 440, 480, 507, 508, 539, 567, 578, 618, 625, 706, 715, 747, 760, 797, 804, 848, 880, 917, 920, 948, 964, 968, 985, 986, 1004, 1012, 1013, 1018, 1036, 1038, 1045, 1092, 1118, 1156, 1172, 1177, 1182, 1213, 1231, 1236, 1311, 1337, 1344, 1349, 1366, 1368, 1373, 1415, 1439, 1452, 1458, 1484, 1528, 1634, 1642, 1684, 1726, 3019, 3051, 3064, 3170, 3173, 3173, 3180, 3183, 3191, 3195, 3196, 3203, 3208, 3213
Zero-point energy: 154.6 kcal/mol
Entropy at 298.15 K (vibrations below 60 cm^-1 counted as 60): 514.0 J/(mol K)
Rotational constants (GHz): 0.662, 0.368, 0.303

**CS(=O)(=O)[C@H]1C=C[C@H](Oc2ccccc2)C=C1, C13H14O3S**

31
CS(=O)(=O)[C@H]1C=C[C@H](Oc2ccccc2)C=C1
H 1.53 3.11 -3.34
H 3.18 1.97 0.71
H -3.30 -4.97 0.46
O 0.23 -1.18 1.19
C 1.13 2.71 0.37
S 1.47 3.69 -1.11
O 0.42 4.65 -1.23
C -0.72 -2.13 0.92
C 0.48 -0.16 0.22
O 2.83 4.11 -1.04
H -1.43 -1.41 -0.99
H 2.62 -0.40 0.63
H 2.05 1.74 -2.31
C -0.27 2.21 0.36
H -1.88 -4.89 2.49
C -0.86 -3.11 1.90
H 1.25 3.49 1.14
C -1.78 -4.13 1.73
C 2.16 1.65 0.55
H 0.30 2.15 -2.46
C -0.57 0.91 0.29
H -0.23 -3.06 2.78
C 1.86 0.35 0.48
C 1.32 2.53 -2.44
H -1.06 2.95 0.40
H -1.60 0.58 0.31
C -1.51 -2.16 -0.22
H -3.05 -3.21 -1.26
H 0.47 -0.63 -0.77
C -2.58 -4.17 0.59
C -2.44 -3.19 -0.37

Harmonic vibrations (cm^-1): 18, 32, 51, 83, 100, 148, 173, 182, 227, 233, 284, 326, 330, 353, 396, 419, 443, 468, 507, 515, 540, 573, 586, 620, 625, 696, 704, 746, 760, 763, 833, 846, 874, 900, 915, 943, 952, 972, 979, 990, 995, 998, 1007, 1015, 1042, 1047, 1075, 1105, 1130, 1159, 1171, 1181, 1201, 1220, 1237, 1268, 1328, 1343, 1346, 1349, 1361, 1373, 1378, 1414, 1442, 1456, 1466, 1491, 1532, 1636, 1652, 1682, 1727, 2986, 3036, 3064, 3170, 3180, 3180, 3184, 3185, 3192, 3202, 3205, 3206, 3212, 3216
Zero-point energy: 154.6 kcal/mol
Entropy at 298.15 K (vibrations below 60 cm^-1 counted as 60): 517.9 J/(mol K)
Rotational constants (GHz): 1.401, 0.178, 0.170